Computed electron affinities of radicals (gas phase, 298.15 K, machine-learned potential, ±0.4 kcal/mol)

| radical | anion | electron affinity (kcal/mol) |
| --- | --- | --- |
| [CH2]S(=O)(=O)C(C)=N | [CH2-]S(=O)(=O)C(C)=N | 61.8 |
| CC(=N)[S] | CC(=N)[S-] | 62.8 |